Computed reaction enthalpies from bond strengths (isolated molecules, 298.15 K, bond dissociation enthalpies in kcal/mol, ±0.5 kcal/mol):

OCc1cscc1Br + methane (C) -> bromomethane (CBr) + OCc1ccsc1: ΔH 3.2 kcal/mol
  broken: Br-C in OCc1cscc1Br 84.7, C-H in methane (C) 104.7
  formed: Br-C in bromomethane (CBr) 70.2, C-H in OCc1ccsc1 116.0

CCC(C)(C)C(=O)O + hydrogen bromide (Br) -> O=C(O)Br + CCC(C)C: ΔH 11.4 kcal/mol
  broken: C-C in CCC(C)(C)C(=O)O 89.9, Br-H in hydrogen bromide (Br) 87.2
  formed: C-Br in O=C(O)Br 68.8, C-H in CCC(C)C 96.9

CC(=O)NCCN=[N+]=[N-] + ammonia (N) -> [N-]=[N+]=NCN + N-methylacetamide (CNC(C)=O): ΔH 9.6 kcal/mol
  broken: C-C in CC(=O)NCCN=[N+]=[N-] 76.6, N-H in ammonia (N) 107.2
  formed: C-N in [N-]=[N+]=NCN 80.5, C-H in N-methylacetamide (CNC(C)=O) 93.7

CCCC=NCCl + bromine (BrBr) -> bromomethane (CBr) + ClCN=CCCBr: ΔH -5.5 kcal/mol
  broken: C-C in CCCC=NCCl 89.8, Br-Br in bromine (BrBr) 46.0
  formed: C-Br in bromomethane (CBr) 70.2, C-Br in ClCN=CCCBr 71.1

CC(O)C(O)C(C)(C)C + ammonia (N) -> CC(C)(C)C(N)O + ethanol (CCO): ΔH 6.4 kcal/mol
  broken: C-C in CC(O)C(O)C(C)(C)C 82.2, N-H in ammonia (N) 107.2
  formed: C-N in CC(C)(C)C(N)O 88.3, C-H in ethanol (CCO) 94.7

CC(=O)CCN(C)C=O + ammonia (N) -> formamide (NC=O) + CNCCC(C)=O: ΔH 7.6 kcal/mol
  broken: C-N in CC(=O)CCN(C)C=O 94.7, N-H in ammonia (N) 107.2
  formed: C-N in formamide (NC=O) 99.4, N-H in CNCCC(C)=O 94.9